Tautomers (calculated, gas phase, 298.15 K, ±0.5 kcal/mol)

| tautomer A | tautomer B | ΔH (A to B) (kcal/mol) | ΔG (A to B) (kcal/mol) | B at equilibrium (%) |
| --- | --- | --- | --- | --- |
| C=CC1CC(C)C(=O)O1 | C=CC1CC(C)=C(O)O1 | 24.1 | 23.0 | <1 |
| C=CC1CC(C2CC2)C(=O)O1 | C=CC1CC(C2CC2)=C(O)O1 | 23.7 | 23.3 | <1 |
| C=CC1CC(C2CC2)OC1=O | C=CC1=C(O)OC(C2CC2)C1 | 17.5 | 17.2 | <1 |
| C=CC1CC(C=O)C(=O)O1 | C=CC1CC(=CO)C(=O)O1 | -0.7 | -0.2 | 57 |
| C=CC1CC(C=O)C(=O)O1 | C=CC1CC(C=O)=C(O)O1 | 8.0 | 8.6 | <1 |
| C=CC1CC(C=O)OC1=O | C=CC1=C(O)OC(C=O)C1 | 16.8 | 16.5 | <1 |
| C=CC1CC(C=O)OC1=O | C=CC1CC(=CO)OC1=O | 5.2 | 5.6 | <1 |
| C=CC1CC(C=O)OC1=O | C=CC1=C(O)OC(=CO)C1 | 22.8 | 22.6 | <1 |
| C=CC1CC(CC)C(=O)O1 | C=CC1CC(CC)=C(O)O1 | 24.5 | 23.4 | <1 |
| C=CC1CC(CN)OC1=O | C=CC1=C(O)OC(CN)C1 | 17.7 | 17.3 | <1 |
| C=CC1CC(CO)OC1=O | C=CC1=C(O)OC(CO)C1 | 17.6 | 17.2 | <1 |